Calculated bond lengths and angles of FC(F)(F)n1cccc1Br (gas phase, atoms numbered as in the SMILES, hydrogens last)

bond	length (Å)
F1-C2	1.327
C2-F3	1.329
C2-F4	1.329
C2-N5	1.416
N5:C6	1.386
C6:C7	1.363
C7:C8	1.425
C8:C9	1.364
C9-Br10	1.858
C9:N5	1.384

angle	value (degrees)
F1-C2-F3	108.2
F1-C2-F4	108.2
F1-C2-N5	109.4
F3-C2-F4	107.5
F3-C2-N5	111.7
F4-C2-N5	111.7
C2-N5-C6	125.0
C2-N5-C9	126.5
C6-N5-C9	108.5
N5-C6-C7	107.9
C6-C7-C8	108.0
C7-C8-C9	107.1
C8-C9-Br10	128.5
C8-C9-N5	108.5